## Conformers, calculated (gas phase, atoms numbered as in the SMILES, hydrogens last, from a machine-learned potential, ±0.4 kJ/mol)

### CO/C(CS(C)(=O)=O)=N/Cc1ccc(F)cc1

conformer: shape | ΔE (kJ/mol)
1: C1-O2-C3-C4 -179°; O2-C3-C4-S5 93°; C3-C4-S5-C6 -53°; C3-N9-C10-C11 131°; N9-C10-C11-C12 60° | 0.0
2: C1-O2-C3-C4 -179°; O2-C3-C4-S5 89°; C3-C4-S5-C6 -60°; C3-N9-C10-C11 137°; N9-C10-C11-C12 -94° | 0.0
3: C1-O2-C3-C4 179°; O2-C3-C4-S5 -88°; C3-C4-S5-C6 63°; C3-N9-C10-C11 78°; N9-C10-C11-C12 41° | 0.4
4: C1-O2-C3-C4 -179°; O2-C3-C4-S5 95°; C3-C4-S5-C6 -60°; C3-N9-C10-C11 -146°; N9-C10-C11-C12 -24° | 2.3

### CO/C(C[S@@](C)=O)=N/CBr

1: C1-O2-C3-C4 -180°; O2-C3-C4-S5 95°; C3-C4-S5-C6 -52°; C3-N8-C9-Br10 -81° | 0.0
2: C1-O2-C3-C4 178°; O2-C3-C4-S5 -87°; C3-C4-S5-C6 -180°; C3-N8-C9-Br10 80° | 2.3
3: C1-O2-C3-C4 180°; O2-C3-C4-S5 -100°; C3-C4-S5-C6 69°; C3-N8-C9-Br10 82° | 7.5
4: C1-O2-C3-C4 -180°; O2-C3-C4-S5 44°; C3-C4-S5-C6 60°; C3-N8-C9-Br10 86° | 9.1